Conformers of CC(=O)C[P@@H]c1ccc(C#N)cc1 (calculated, gas phase, atoms numbered as in the SMILES, hydrogens last, ±0.004 eV)

conformer	shape	energy above the lowest (eV)
1	C1-C2-C4-P5 108°; C2-C4-P5-C6 -46°; C4-P5-C6-C7 -93°	0.000
2	C1-C2-C4-P5 -179°; C2-C4-P5-C6 78°; C4-P5-C6-C7 88°	0.070